Distorted molecules: calculated positions (Å), relaxed positions (Å), forces (eV/Å, ±0.009) and work on the way back, half of force times distance (eV); atoms in the order of the SMILES, hydrogens last

CC(=O)Oc1ccc(C=O)[nH]1

18
positions, relaxed positions, forces, work
C -1.512 -0.429 3.036 -1.642 -0.415 3.108 -3.448 -3.749 5.785 0.406
C -1.090 0.102 1.854 -1.046 0.160 1.863 3.142 8.204 -6.334 0.279
O -1.058 1.408 1.478 -1.040 1.319 1.551 -0.683 -6.677 2.201 0.371
O -0.479 -0.806 1.057 -0.497 -0.834 1.113 -0.896 -0.070 1.250 0.044
C 0.123 -0.517 -0.107 0.122 -0.582 -0.077 -0.721 1.862 -0.426 -0.067
C 0.612 -1.500 -0.927 0.704 -1.549 -0.872 -1.547 -5.246 5.443 0.207
C 1.217 -0.975 -1.908 1.223 -0.868 -1.992 4.007 6.170 -9.235 0.730
C 0.987 0.461 -1.857 0.936 0.477 -1.837 -0.385 1.936 -0.497 0.020
C 1.242 1.663 -2.749 1.233 1.614 -2.675 -0.948 1.291 4.792 0.150
O 1.025 2.848 -2.358 0.912 2.756 -2.398 0.143 -3.094 -1.212 0.158
N 0.276 0.747 -0.681 0.257 0.633 -0.652 5.923 -14.200 -5.529 0.673
H -2.114 0.193 3.709 -2.067 0.385 3.701 1.000 0.860 -0.328 0.107
H -2.392 -1.159 2.896 -2.410 -1.139 2.844 1.592 0.287 -0.482 0.001
H -0.743 -1.002 3.678 -0.873 -0.937 3.672 -0.999 0.987 -1.386 0.101
H 0.744 -2.574 -0.715 0.739 -2.599 -0.650 -0.707 0.787 0.371 0.004
H 1.791 -1.337 -2.894 1.748 -1.301 -2.825 -1.476 0.268 2.783 0.133
H 1.780 1.454 -3.595 1.779 1.380 -3.601 1.130 -0.336 -2.589 0.020
H -0.088 1.393 -0.277 -0.079 1.503 -0.273 -5.130 10.721 5.391 0.577

Sum of the work: 3.915 eV. Energy above the relaxed shape: 3.892 eV

C=C[C@@H](CC(C)=O)S/C=C\[S@@](C)=O

27
positions, relaxed positions, forces, work
C 2.191 -0.387 -3.799 2.191 -0.387 -3.799 0.087 0.112 -0.138 0.000
C 1.742 0.272 -2.733 1.742 0.272 -2.733 -0.283 -1.006 0.231 0.000
C 1.035 -0.475 -1.601 1.038 -0.388 -1.588 0.450 5.782 0.684 0.257
C 1.725 -0.091 -0.259 1.725 -0.091 -0.259 -0.164 -0.808 -0.351 0.000
C 1.385 -1.072 0.851 1.385 -1.072 0.851 0.100 0.062 0.103 0.000
C 1.500 -0.551 2.252 1.500 -0.551 2.252 -0.035 -0.018 -0.019 0.000
O 1.063 -2.215 0.598 1.063 -2.215 0.598 -0.010 0.011 -0.003 0.000
S -0.673 0.272 -1.602 -0.673 0.272 -1.602 0.330 -0.526 0.028 0.000
C -1.383 -0.704 -0.331 -1.383 -0.704 -0.331 -0.109 0.104 -0.011 0.000
C -2.057 -0.206 0.711 -2.057 -0.206 0.711 -0.002 -0.008 0.007 0.000
S -2.047 1.522 1.111 -2.047 1.522 1.111 -0.003 -0.050 0.023 0.000
C -3.761 1.596 1.640 -3.761 1.596 1.640 -0.007 -0.005 -0.008 0.000
O -1.225 1.625 2.348 -1.225 1.625 2.348 -0.001 0.017 -0.017 0.000
H 2.052 -1.455 -3.896 2.052 -1.455 -3.896 0.010 0.004 -0.011 0.000
H 2.707 0.125 -4.598 2.707 0.125 -4.598 0.011 -0.017 -0.021 0.000
H 1.886 1.345 -2.655 1.886 1.345 -2.655 -0.118 -0.079 0.197 0.000
H 0.990 -1.466 -1.744 0.990 -1.466 -1.744 -0.127 -3.547 -0.547 0.000
H 1.519 0.930 0.065 1.519 0.930 0.065 -0.137 -0.030 -0.222 0.000
H 2.810 -0.169 -0.395 2.810 -0.169 -0.395 -0.007 -0.007 0.014 0.000
H 1.433 -1.369 2.962 1.433 -1.369 2.962 0.001 -0.006 0.026 0.000
H 0.689 0.163 2.423 0.689 0.163 2.423 0.000 0.001 0.012 0.000
H 2.438 -0.011 2.379 2.438 -0.011 2.379 0.012 0.007 0.006 0.000
H -1.269 -1.776 -0.434 -1.269 -1.776 -0.434 -0.007 -0.006 0.002 0.000
H -2.499 -0.856 1.458 -2.499 -0.856 1.458 0.003 -0.004 0.019 0.000
H -3.918 0.867 2.433 -3.918 0.867 2.433 0.010 0.014 -0.013 0.000
H -3.932 2.602 2.015 -3.932 2.602 2.015 -0.002 0.005 0.005 0.000
H -4.405 1.395 0.786 -4.405 1.395 0.786 0.000 -0.001 0.006 0.000

Sum of the work: 0.257 eV. Energy above the relaxed shape: 0.241 eV